Enthalpies of isomers (calculated, gas phase, 298.15 K)

C19H24N2O (±0.04 eV)

isomer: enthalpy above the lowest of these (eV)
CCc1ccccc1[C@@H](CC)CC(=O)Nc1cccc(N)c1: 0.000
c1cnc2c(CO[C@@H]3CNC[C@H]4CCCC[C@@H]43)cccc2c1: 0.960
c1cc(O[C@@H]2CC[C@@H]3CCCCC[C@H]3C2)c2nccnc2c1: 1.082
O[C@@H](c1ccccc1)n1ccc2c1C[C@@H]1CCCCN[C@H]1C2: 1.189
c1ccc2c(OCN3CCC[C@@H]4CCNC[C@@H]43)cccc2c1: 1.385
O=C(C[C@@H]1C[C@@H]1/C=C/c1ccccc1)[C@@H]1CN[C@@H]2CCN[C@H]21: 3.041

C6H10ClNO (±0.008 eV)

C=CO[C@@H](/C=C\N)CCl: 0.000
C=CO[C@@H](/C=C/N)CCl: 0.052

C7H7N3O2 (±0.02 eV)

NC(=O)c1cccc(C(N)=O)n1: 0.000
NC(=O)c1ccnc(C(N)=O)c1: 0.147
NC(=O)c1ccc(C(N)=O)nc1: 0.174
NC(=O)c1cncc(C(N)=O)c1: 0.389
NC(=O)c1ccncc1C(N)=O: 0.413
CC(=O)c1cnc(C(N)=O)cn1: 1.013
CC(=O)Nc1cc(N)c(C#N)o1: 1.764
COC(=O)c1cc(CC#N)n[nH]1: 1.892